**Computed geometry (isolated molecules, Å, at the energy minimum)**

C=CCCC(=O)NCOC(C)=O, C8H13NO3:

25
C8H13NO3
H 1.8471 -0.9624 0.1804
C 2.6265 0.5117 -1.1906
H 2.4701 -0.1109 -2.0723
C 3.3789 2.8907 -1.3506
C -2.6354 -1.5356 1.6061
H 1.5063 2.2243 -2.0060
H -3.2130 -3.1763 2.8216
H 3.6424 0.3423 -0.8324
N -0.7351 0.2969 0.3579
O -2.2392 -0.8281 2.5009
C -3.1920 -2.9161 1.7697
H 1.7323 0.6886 0.7757
C 0.2064 0.0903 -0.6147
H -2.5737 -3.6221 1.2192
C 2.4547 1.9533 -1.5554
C 1.6367 0.0681 -0.1167
H 3.2076 3.9216 -1.6245
H 4.3369 2.6458 -0.9097
H -4.1936 -2.9586 1.3484
O -2.6195 -1.1645 0.3142
H -2.2931 0.3533 -0.9654
H -2.6869 0.8528 0.7172
O -0.0883 -0.0711 -1.7827
H -0.4526 0.3356 1.3213
C -2.1237 0.1705 0.0883

Rotational constants (GHz): 2.583, 0.347, 0.341

C=CCCC(=O)NCOC(F)(F)F, C7H10F3NO2:

23
C7H10F3NO2
C 1.1599 1.0175 -0.0739
F -2.8808 -3.2490 -1.7213
F -1.5192 -2.7953 -0.1295
C 0.0458 0.7801 -1.0607
F -3.6240 -2.3749 0.1016
C 1.5877 1.3831 2.4078
O -0.6271 1.6746 -1.5268
C 2.8951 1.5618 2.2272
O -2.4867 -1.1150 -1.2315
H 3.5475 1.7533 3.0661
H 1.1895 1.4338 3.4149
H 1.9007 0.2178 -0.1229
H -0.1767 1.9075 1.3454
H 1.6428 1.9538 -0.3462
C -2.6262 -2.3544 -0.7585
C 0.5771 1.1167 1.3341
C -1.3424 -0.9176 -2.0957
H -1.1694 -1.8267 -2.6641
H -1.6286 -0.0979 -2.7419
N -0.1783 -0.5420 -1.3798
H 0.0416 0.1937 1.5766
H 3.3518 1.5280 1.2479
H 0.3199 -1.2487 -0.8690

Rotational constants (GHz): 1.423, 0.346, 0.309